**Calculated tautomeric equilibria (gas phase, 298.15 K, ±0.2 to 0.9 kcal/mol)**

tautomer A	tautomer B	ΔH (A to B) (kcal/mol)	ΔG (A to B) (kcal/mol)
C#CCCC(=O)N(C)C	C#CCC=C(O)N(C)C	24.1	25.4
C#CC1CCCCC1C(=O)OC	C#CC1CCCCC1=C(O)OC	28.0	27.5
CSc1c[nH]c(C(C)=O)n1	C=C(O)c1nc(SC)c[nH]1	12.0	12.8
CSc1c[nH]c(C(C)=O)n1	CSC1=NC(C(C)=O)N=C1	19.0	19.0
CSc1c[nH]c(C(C)=O)n1	CSc1cnc(C(C)=O)[nH]1	0.2	0.1
CSc1c[nH]c(C(C)=O)n1	C=C(O)C1N=CC(SC)=N1	28.9	30.0
O=C(Oc1nccnc1B(O)O)C1SCCC1CCO	OCCC1CCSC1=C(O)Oc1nccnc1B(O)O	22.0	21.4
N#CCOC(=O)NCBr	N#CCOC(O)=NCBr	18.9	19.2
OC=CCCl	O=CCCCl	-8.0	-8.3
CC(=O)COC(=O)C(O)O	CC(=O)COC(O)=C(O)O	25.0	25.2
CC(=O)COC(=O)C(O)O	C=C(O)COC(O)C(=O)O	11.0	12.3
CC(=O)COC(=O)C(O)O	C=C(O)COC(=O)C(O)O	11.0	11.8
CC(=O)COC(=O)C(O)O	CC(=O)COC(O)C(=O)O	-3.0	-2.1
Nc1ccncc1O	N=C1CC=NC=C1O	23.6	23.2
Nc1ccncc1O	NC1=CC=NCC1=O	14.2	13.5
Nc1ccncc1O	N=C1CC=NCC1=O	25.3	24.6
Nc1ccncc1O	NC1C=CN=CC1=O	29.7	29.0